**Vibrations (calculated, isolated molecules, harmonic)**

CC(=O)CC(=O)/C=C(/O)OC(C)=O, C8H10O5

Frequencies (harmonic, cm-1): 31, 33, 40, 102, 120, 126, 140, 146, 152, 188, 278, 329, 365, 402, 426, 483, 532, 568, 576, 580, 661, 680, 703, 725, 805, 828, 864, 889, 903, 995, 1034, 1045, 1055, 1080, 1161, 1228, 1239, 1258, 1279, 1288, 1337, 1402, 1418, 1450, 1463, 1468, 1479, 1484, 1485, 1699, 1714, 1768, 1802, 3046, 3063, 3071, 3118, 3141, 3162, 3170, 3188, 3218, 3539
Zero-point energy: 460.7 kJ/mol
Entropy at 298.15 K (vibrations below 60 cm^-1 counted as 60): 491.9 J/(mol K)
Rotational constants (GHz): 1.087, 0.640, 0.460

CC(=O)CC(=O)/C=C(\O)OC(C)=O, C8H10O5

Frequencies (harmonic, cm-1): 17, 21, 46, 70, 81, 103, 136, 149, 186, 213, 257, 315, 357, 399, 433, 499, 529, 553, 580, 629, 673, 738, 753, 789, 841, 894, 910, 969, 993, 1002, 1023, 1054, 1065, 1072, 1133, 1184, 1224, 1247, 1275, 1314, 1378, 1400, 1411, 1471, 1478, 1480, 1484, 1486, 1493, 1640, 1677, 1778, 1851, 2891, 3045, 3069, 3080, 3117, 3145, 3155, 3168, 3188, 3298
Zero-point energy: 460.0 kJ/mol
Entropy at 298.15 K (vibrations below 60 cm^-1 counted as 60): 498.3 J/(mol K)
Rotational constants (GHz): 1.508, 0.390, 0.338

CC(=O)CC(=O)/C=C(/O)S(C)(=O)=O, C7H10O5S

Frequencies (harmonic, cm-1): 29, 33, 52, 90, 111, 143, 144, 178, 192, 199, 249, 318, 337, 358, 382, 414, 477, 496, 523, 542, 581, 621, 643, 650, 707, 793, 819, 861, 894, 944, 988, 991, 999, 1048, 1116, 1151, 1186, 1248, 1257, 1277, 1324, 1347, 1365, 1408, 1440, 1449, 1463, 1474, 1475, 1488, 1680, 1740, 1780, 3036, 3061, 3071, 3107, 3142, 3163, 3166, 3182, 3200, 3601
Zero-point energy: 449.8 kJ/mol
Entropy at 298.15 K (vibrations below 60 cm^-1 counted as 60): 499.7 J/(mol K)
Rotational constants (GHz): 1.224, 0.458, 0.435

CC(=O)CC(=O)/C=C(\O)S(C)(=O)=O, C7H10O5S

Frequencies (harmonic, cm-1): 17, 29, 44, 82, 110, 137, 153, 168, 195, 234, 265, 280, 328, 342, 390, 428, 484, 499, 526, 538, 602, 648, 718, 776, 816, 844, 859, 895, 906, 944, 979, 982, 1024, 1054, 1123, 1133, 1196, 1202, 1269, 1281, 1351, 1393, 1400, 1404, 1435, 1457, 1465, 1471, 1480, 1484, 1628, 1685, 1782, 3045, 3064, 3083, 3116, 3158, 3170, 3170, 3183, 3212, 3242
Zero-point energy: 450.8 kJ/mol
Entropy at 298.15 K (vibrations below 60 cm^-1 counted as 60): 499.6 J/(mol K)
Rotational constants (GHz): 1.503, 0.339, 0.312

CC(=O)CC(=O)/C=C(/O)c1ccc(F)cc1, C12H11FO3

Frequencies (harmonic, cm-1): 17, 24, 41, 50, 71, 114, 138, 158, 185, 196, 255, 293, 331, 391, 410, 418, 451, 460, 500, 504, 539, 564, 623, 634, 672, 700, 739, 751, 828, 832, 844, 860, 872, 910, 948, 966, 982, 996, 1034, 1051, 1105, 1115, 1145, 1178, 1190, 1241, 1262, 1271, 1276, 1301, 1325, 1334, 1400, 1436, 1443, 1469, 1478, 1485, 1552, 1634, 1657, 1671, 1733, 1776, 3043, 3077, 3114, 3150, 3167, 3184, 3189, 3211, 3221, 3225, 3810
Zero-point energy: 539.6 kJ/mol
Entropy at 298.15 K (vibrations below 60 cm^-1 counted as 60): 524.4 J/(mol K)
Rotational constants (GHz): 1.085, 0.250, 0.229

CC(=O)CC(=O)/C=C/O, C6H8O3

Frequencies (harmonic, cm-1): 39, 78, 132, 146, 149, 194, 229, 341, 416, 479, 519, 525, 547, 586, 695, 823, 850, 872, 918, 1002, 1035, 1054, 1138, 1154, 1226, 1255, 1275, 1316, 1358, 1401, 1412, 1472, 1482, 1488, 1687, 1716, 1772, 3044, 3084, 3116, 3153, 3168, 3170, 3219, 3804
Zero-point energy: 350.1 kJ/mol
Entropy at 298.15 K (vibrations below 60 cm^-1 counted as 60): 407.1 J/(mol K)
Rotational constants (GHz): 2.223, 1.160, 0.842